Computed conformers (isolated molecules, atoms numbered as in the SMILES, hydrogens last, ±0.4 kJ/mol):

C[C@@H]1[C@@H](C(F)F)[C@H](N)C[C@@H]1C(F)F

conformer	shape	relative energy (kJ/mol)
1	C2-C3-C4-F5 -71°; C3-C7-N8-H21 -73°; C9-C10-C11-F12 60°	0.0
2	C2-C3-C4-F5 -64°; C3-C7-N8-H21 -179°; C9-C10-C11-F12 179°	0.5
3	C2-C3-C4-F5 -176°; C3-C7-N8-H21 -178°; C9-C10-C11-F12 53°	2.6
4	C2-C3-C4-F5 178°; C3-C7-N8-H21 60°; C9-C10-C11-F12 60°	4.2
5	C2-C3-C4-F5 176°; C3-C7-N8-H21 -176°; C9-C10-C11-F12 173°	7.8

FC(F)(F)O[C@@H]1CC[C@@H]1[C@@H]1CO1

conformer	shape	relative energy (kJ/mol)
1	F1-C2-O5-C6 63°; C2-O5-C6-C7 -166°; C8-C9-C10-C11 47°	0.0
2	F1-C2-O5-C6 -62°; C2-O5-C6-C7 -81°; C8-C9-C10-C11 47°	1.7
3	F1-C2-O5-C6 -56°; C2-O5-C6-C7 -167°; C8-C9-C10-C11 154°	1.9
4	F1-C2-O5-C6 59°; C2-O5-C6-C7 -82°; C8-C9-C10-C11 155°	4.1
5	F1-C2-O5-C6 -175°; C2-O5-C6-C7 -154°; C8-C9-C10-C11 155°	10.0

FC(F)(F)O[C@@H]1CC[C@@H]1[C@H]1CO1

conformer	shape	relative energy (kJ/mol)
1	F1-C2-O5-C6 65°; C2-O5-C6-C7 -165°; C8-C9-C10-C11 -15°	0.0
2	F1-C2-O5-C6 67°; C2-O5-C6-C7 -159°; C8-C9-C10-C11 101°	2.3
3	F1-C2-O5-C6 -64°; C2-O5-C6-C7 -95°; C8-C9-C10-C11 98°	4.8
4	F1-C2-O5-C6 -175°; C2-O5-C6-C7 -155°; C8-C9-C10-C11 95°	6.5

FC(F)(F)O[C@@H]1CC[C@H]1[C@@H]1CO1

conformer	shape	relative energy (kJ/mol)
1	F1-C2-O5-C6 -63°; C2-O5-C6-C7 -85°; C8-C9-C10-C11 131°	0.0
2	F1-C2-O5-C6 -66°; C2-O5-C6-C7 -179°; C8-C9-C10-C11 126°	4.3
3	F1-C2-O5-C6 -52°; C2-O5-C6-C7 81°; C8-C9-C10-C11 132°	8.3
4	F1-C2-O5-C6 59°; C2-O5-C6-C7 -82°; C8-C9-C10-C11 -99°	9.6
5	F1-C2-O5-C6 -179°; C2-O5-C6-C7 -79°; C8-C9-C10-C11 27°	9.9

C=C[C@@H](S/C=C\C(=C)C)C(F)(F)F

conformer	shape	relative energy (kJ/mol)
1	C1-C2-C3-S4 117°; C2-C3-S4-C5 -71°; C3-S4-C5-C6 -177°; C5-C6-C7-C8 178°; C2-C3-C10-F11 -63°	0.0
2	C1-C2-C3-S4 120°; C2-C3-S4-C5 -158°; C3-S4-C5-C6 -180°; C5-C6-C7-C8 179°; C2-C3-C10-F11 -57°	1.0
3	C1-C2-C3-S4 -117°; C2-C3-S4-C5 54°; C3-S4-C5-C6 175°; C5-C6-C7-C8 180°; C2-C3-C10-F11 174°	1.6
4	C1-C2-C3-S4 14°; C2-C3-S4-C5 58°; C3-S4-C5-C6 173°; C5-C6-C7-C8 -180°; C2-C3-C10-F11 175°	2.0
5	C1-C2-C3-S4 -2°; C2-C3-S4-C5 -75°; C3-S4-C5-C6 -176°; C5-C6-C7-C8 -180°; C2-C3-C10-F11 171°	4.2

N#CC/C=C/C(=O)Cc1ccc(Cl)cc1

conformer	shape	relative energy (kJ/mol)
1	C2-C3-C4-C5 1°; C4-C5-C6-O7 1°; C5-C6-C8-C9 68°; C6-C8-C9-C10 68°	0.0
2	C2-C3-C4-C5 1°; C4-C5-C6-O7 -1°; C5-C6-C8-C9 67°; C6-C8-C9-C10 -112°	0.0
3	C2-C3-C4-C5 0°; C4-C5-C6-O7 0°; C5-C6-C8-C9 -177°; C6-C8-C9-C10 -87°	4.2
4	C2-C3-C4-C5 -127°; C4-C5-C6-O7 176°; C5-C6-C8-C9 77°; C6-C8-C9-C10 -129°	5.8